# Geometry (computed, gas phase, Å, at the energy minimum)

## CC(=O)CC(O)(O)CC#N, C6H9NO3

Rotational constants (GHz): 2.160, 0.916, 0.745

19
CC(=O)CC(O)(O)CC#N
C -0.8914 1.9728 -0.5372
H -1.9293 2.2875 -0.4327
O -1.5305 -0.3571 -0.3589
C 0.8277 -1.1947 0.8778
H 1.5125 -3.2147 0.8273
N -0.2498 1.7688 -3.0642
H 0.7513 -2.6197 -0.6745
C -0.5518 1.8636 -1.9528
H 1.3923 0.8336 0.5540
O -1.0968 0.9228 1.5204
C -0.7173 0.6467 0.2105
C 1.4117 -2.3679 0.1566
H 0.9711 -0.0300 -0.9355
C 0.7074 0.1092 0.1111
H -0.7363 0.2078 2.0704
O 0.4457 -1.2651 2.0310
H -2.4293 -0.1961 -0.0577
H 2.3780 -2.1006 -0.2716
H -0.2649 2.7331 -0.0740

## CS(=O)(=O)c1c(S)cccc1-c1ccccc1, C13H12O2S2

Rotational constants (GHz): 0.706, 0.307, 0.243

29
CS(=O)(=O)c1c(S)cccc1-c1ccccc1
C 0.1330 1.2926 -0.3321
S -0.2380 -4.1297 -0.2121
C -0.2485 3.4409 0.7035
C -0.0129 -1.2818 -0.2140
C -1.3407 -0.0062 -1.7776
C -1.4908 -2.3975 -1.7769
C -0.5532 -2.4743 -0.7450
C 1.8419 2.9923 -0.3985
H 0.9828 -3.9172 0.2965
C -0.6941 2.1663 0.3697
H -1.8891 -3.3155 -2.1861
O 1.5317 -0.0629 1.5592
H 2.8291 3.3112 -0.7012
H -0.4940 -2.8379 2.2044
H -1.6839 1.8427 0.6638
S 1.0676 -1.3660 1.2053
H -1.6235 0.9544 -2.1839
H -2.6184 -1.1320 -3.0797
C -1.8927 -1.1736 -2.2800
H 1.3692 4.8456 0.5781
H 2.0458 1.0414 -1.2691
C -0.0279 -1.8971 2.4843
O 2.0385 -2.4034 0.9757
H 0.5967 -2.0222 3.3666
C -0.3941 -0.0357 -0.7522
C 1.4015 1.7171 -0.7236
H -0.8930 4.1064 1.2601
C 1.0206 3.8557 0.3201
H -0.7636 -1.1138 2.6446

## OCC[C@H]1C=C[C@H](c2cccs2)C=C1, C12H14OS

Rotational constants (GHz): 1.729, 0.312, 0.298

28
OCC[C@H]1C=C[C@H](c2cccs2)C=C1
S -0.8736 2.9479 0.4000
C 1.0137 0.2719 0.7701
C 0.8793 3.0935 -1.4484
C -0.5675 -2.9274 1.2449
H -1.5000 -3.4551 1.0351
C -0.5285 4.4915 -0.2576
H 1.2691 0.4906 -1.3291
H -2.2326 -1.4712 -0.5289
H 1.6311 2.8176 -2.1736
H 1.4344 -2.8805 0.4464
C -1.3283 -0.9831 -0.1834
C 0.2677 2.1795 -0.6361
H -0.2826 -3.1667 2.2731
C 0.4262 -0.6446 1.5389
C -0.7498 -0.0632 -0.9585
H 0.7303 -4.4918 0.5620
H 0.8610 -0.8793 2.5042
H -1.0437 5.3627 0.1096
H -1.1938 0.1960 -1.9122
C 0.4235 4.4242 -1.2330
C 0.4955 0.6907 -0.5784
C 0.5122 -3.4550 0.3133
O 0.1223 -3.4649 -1.0514
H -0.0631 -2.5580 -1.3077
C -0.8070 -1.4067 1.1582
H -1.5854 -1.1833 1.8978
H 1.9049 0.7797 1.1184
H 0.7846 5.2849 -1.7738